Geometry, computed (isolated molecules, Å, at the energy minimum):

25
C11H11ClO2
C -0.934 0.227 2.664
H 2.508 1.356 -1.253
C -0.082 1.097 -1.593
C -1.312 1.941 -1.883
C -0.522 -1.277 -0.788
O -2.222 2.082 -1.106
H 2.845 1.425 -2.998
H -1.308 2.422 -2.876
H -1.590 0.772 0.702
H -0.666 -2.307 -1.096
C -0.455 -1.057 0.664
C -0.264 -0.721 3.424
C 0.295 -1.848 2.834
H 0.247 1.310 -0.571
C -0.387 -0.364 -1.759
C 2.177 1.025 -2.241
H -0.458 -0.687 -2.791
H -1.385 1.082 3.145
H 0.616 -2.890 0.997
C -1.032 0.054 1.287
C 0.186 -2.012 1.461
H 0.799 -2.582 3.444
O 0.885 1.524 -2.531
Cl -0.140 -0.508 5.137
H 2.201 -0.066 -2.274
SMILES: CO[C@@H](C=O)/C=C\c1ccc(Cl)cc1

18
C6H9FO2
C -0.076 0.893 1.313
F 1.690 1.010 -1.954
H -1.358 -2.566 0.622
C -0.990 -0.917 -0.253
H -0.108 -0.883 -2.215
O -0.713 -1.297 2.071
H 1.384 2.185 0.366
C 1.065 1.145 0.320
O -1.374 -2.260 -0.295
H -0.177 1.469 -1.408
C 0.626 0.799 -1.087
H 1.016 -1.296 -0.920
H 0.243 1.037 2.342
H -0.897 1.587 1.110
C 0.184 -0.646 -1.194
H -1.833 -0.277 -0.549
H 1.924 0.522 0.574
C -0.608 -0.507 1.158
SMILES: O=C1CC[C@@H](F)C[C@H]1O

28
C12H14N2
C -1.838 0.790 -0.040
H 2.060 -0.655 -2.347
C -2.367 0.388 1.181
H 0.559 1.852 -1.370
H -2.750 -1.270 2.494
H 0.959 1.443 -3.026
H 2.880 1.285 1.205
C -2.336 -0.955 1.547
C -1.270 -0.137 -0.916
H -1.383 1.007 -2.711
H -0.796 -2.207 -1.201
C -0.689 0.318 -2.227
C 1.292 0.052 1.877
H 1.321 1.686 0.512
C 2.293 -0.001 -0.394
H -1.739 -2.931 0.961
N 1.892 -0.151 3.005
C -1.769 -1.887 0.685
N 2.434 -0.313 3.999
H -2.806 1.120 1.845
H -0.573 -0.540 -2.892
C -1.238 -1.477 -0.535
H -1.873 1.835 -0.321
C 0.671 1.018 -2.063
C 1.964 0.854 0.797
H 3.032 -0.774 -0.214
H 0.330 -0.420 1.758
C 1.737 0.071 -1.606
SMILES: [N-]=[N+]=CC/C=C\CCc1ccccc1

21
C7H5F3N2O4
F -2.010 -2.870 -1.796
F -0.742 -4.378 -0.947
N 0.979 2.235 0.517
N -1.118 1.630 0.270
C 0.218 3.366 0.706
C 0.523 -0.168 -0.006
C -1.079 2.977 0.550
C 1.936 -0.501 0.002
H 1.980 2.111 0.547
C -1.302 -3.204 -0.730
H -1.974 3.566 0.620
F -2.114 -3.309 0.308
C -0.524 -1.032 -0.241
H 3.204 -1.826 -0.196
O -1.766 -0.683 -0.237
H 0.656 4.320 0.928
O -0.269 -2.335 -0.497
O 2.240 -1.784 -0.239
O 2.814 0.320 0.214
C 0.143 1.211 0.256
H -1.795 0.355 -0.027
SMILES: O=C(O)/C(=C(/O)OC(F)(F)F)c1ncc[nH]1

34
C9H17BClNO4S
H 3.130 -2.513 -1.058
B 2.083 -0.845 -1.268
H -0.169 -2.251 -1.213
O 3.134 0.023 -1.348
H 0.474 -0.166 -2.498
H -1.488 0.026 3.218
C -0.513 -1.255 0.659
Cl 0.755 -0.549 3.491
H -0.412 1.637 -1.108
H -1.352 -1.875 0.974
N -1.773 -1.290 -3.188
C 0.329 2.330 1.527
H -1.317 2.375 2.969
H 4.003 -0.376 -1.286
C -0.591 0.372 2.712
O -2.876 -2.068 -1.089
H -2.081 -0.501 -3.738
H 1.471 0.576 1.030
C 0.530 1.045 0.720
H -2.212 -2.152 -3.480
H 1.348 1.764 -1.146
C -0.352 1.882 2.847
H 0.242 2.105 3.729
S -2.044 -1.013 -1.583
C -0.608 0.155 1.208
C -0.418 -1.245 -0.875
C 0.515 1.156 -0.793
H 0.399 -1.725 1.031
H -1.546 0.610 0.866
C 0.623 -0.250 -1.415
H 1.266 2.855 1.704
H -0.326 3.007 0.976
O -2.454 0.355 -1.464
O 2.228 -2.196 -1.110
SMILES: NS(=O)(=O)[C@@H]1C[C@@H]2[C@H](CC[C@@H]2Cl)C[C@H]1B(O)O

22
C7H13NO
C 0.318 1.481 1.674
H -2.297 -2.437 -2.116
H -2.258 -2.382 -0.341
H -0.372 3.515 0.188
H 0.786 1.967 2.539
C 0.697 3.299 0.268
N -0.311 -0.676 0.760
O 0.922 1.926 0.482
H 1.115 3.901 1.082
C 0.323 -2.510 -2.246
H -2.262 -0.889 -1.245
H 1.562 -0.255 1.668
H 0.155 -0.344 2.750
C 0.313 -1.255 -0.186
C 0.496 -0.017 1.767
C -1.891 -1.913 -1.253
C -0.396 -1.925 -1.279
H -0.150 -3.015 -3.076
H 1.405 -2.490 -2.221
H 1.188 3.568 -0.663
H 1.407 -1.275 -0.227
H -0.750 1.726 1.675
SMILES: C=C(C)/C=N/CCOC